# Electron affinities of radicals, calculated (isolated molecules, 298.15 K, from a machine-learned potential, ±0.5 kcal/mol)

| radical | anion | electron affinity (kcal/mol) |
| --- | --- | --- |
| NS(=O)(=O)[CH]c1ccccc1 | NS(=O)(=O)[CH-]c1ccccc1 | 51.3 |
| [NH]S(=O)(=O)Cc1ccccc1 | [NH-]S(=O)(=O)Cc1ccccc1 | 77.8 |